## Conformers, calculated (isolated molecules, atoms numbered as in the SMILES, hydrogens last, ±0.1 kcal/mol)

### CC(=O)NC(=O)CC(=O)N(C)C

conformer	shape	ΔE (kcal/mol)
1	C1-C2-N4-C5 -3°; C2-N4-C5-O6 -1°; N4-C5-C7-C8 53°; C5-C7-C8-O9 -83°; C7-C8-N10-C11 -6°; hydrogen bond N4-H···O9 2.21 Å	0.00
2	C1-C2-N4-C5 -3°; C2-N4-C5-O6 -1°; N4-C5-C7-C8 53°; C5-C7-C8-O9 -85°; C7-C8-N10-C11 -6°; hydrogen bond N4-H···O9 2.25 Å	0.00
3	C1-C2-N4-C5 -2°; C2-N4-C5-O6 0°; N4-C5-C7-C8 15°; C5-C7-C8-O9 -13°; C7-C8-N10-C11 0°; hydrogen bond N4-H···O9 1.82 Å	0.75
4	C1-C2-N4-C5 -169°; C2-N4-C5-O6 180°; N4-C5-C7-C8 65°; C5-C7-C8-O9 18°; C7-C8-N10-C11 174°	0.86

### CC(=O)NC(=O)CC(N)=O

conformer	shape	ΔE (kcal/mol)
1	C1-C2-N4-C5 -4°; C2-N4-C5-O6 0°; N4-C5-C7-C8 42°; C5-C7-C8-N9 125°; C7-C8-N9-H17 179°; hydrogen bond N4-H···O10 1.98 Å	0.00
2	C1-C2-N4-C5 -1°; C2-N4-C5-O6 1°; N4-C5-C7-C8 -131°; C5-C7-C8-N9 -44°; C7-C8-N9-H17 15°; hydrogen bond N9-H···O6 2.04 Å	0.44

### CC(=O)OC(=O)CC(=O)B(O)O

conformer	shape	ΔE (kcal/mol)
1	C1-C2-O4-C5 -172°; C2-O4-C5-O6 -172°; O4-C5-C7-C8 57°; C5-C7-C8-O9 17°; C7-C8-B10-O11 180°	0.00
2	C1-C2-O4-C5 -83°; C2-O4-C5-O6 1°; O4-C5-C7-C8 -119°; C5-C7-C8-O9 125°; C7-C8-B10-O11 13°; hydrogen bond O11-H···O6 1.86 Å; hydrogen bond O12-H···O9 2.26 Å	1.10
3	C1-C2-O4-C5 172°; C2-O4-C5-O6 133°; O4-C5-C7-C8 -120°; C5-C7-C8-O9 124°; C7-C8-B10-O11 15°; hydrogen bond O11-H···O6 1.88 Å; hydrogen bond O12-H···O9 2.26 Å	1.58
4	C1-C2-O4-C5 164°; C2-O4-C5-O6 165°; O4-C5-C7-C8 -46°; C5-C7-C8-O9 -26°; C7-C8-B10-O11 -77°; hydrogen bond O11-H···O3 1.99 Å	1.97

### CC(=O)OC(=O)CC(=O)CC#N

conformer	shape	ΔE (kcal/mol)
1	C1-C2-O4-C5 51°; C2-O4-C5-O6 11°; O4-C5-C7-C8 165°; C5-C7-C8-O9 129°; C7-C8-C10-C11 -20°	0.00
2	C1-C2-O4-C5 177°; C2-O4-C5-O6 180°; O4-C5-C7-C8 -65°; C5-C7-C8-O9 -20°; C7-C8-C10-C11 34°	0.14
3	C1-C2-O4-C5 165°; C2-O4-C5-O6 160°; O4-C5-C7-C8 -153°; C5-C7-C8-O9 -127°; C7-C8-C10-C11 26°	0.75
4	C1-C2-O4-C5 173°; C2-O4-C5-O6 157°; O4-C5-C7-C8 -160°; C5-C7-C8-O9 113°; C7-C8-C10-C11 -28°	1.39

### CC(=O)OC(=O)CC(=O)OC(C)=O

conformer	shape	ΔE (kcal/mol)
1	C1-C2-O4-C5 -165°; C2-O4-C5-O6 -162°; O4-C5-C7-C8 44°; C5-C7-C8-O9 15°; C7-C8-O10-C11 169°	0.00
2	C1-C2-O4-C5 -167°; C2-O4-C5-O6 -156°; O4-C5-C7-C8 155°; C5-C7-C8-O9 134°; C7-C8-O10-C11 -20°	0.57
3	C1-C2-O4-C5 -167°; C2-O4-C5-O6 -164°; O4-C5-C7-C8 49°; C5-C7-C8-O9 22°; C7-C8-O10-C11 -23°	0.62
4	C1-C2-O4-C5 -45°; C2-O4-C5-O6 -9°; O4-C5-C7-C8 -178°; C5-C7-C8-O9 131°; C7-C8-O10-C11 -24°	0.96
5	C1-C2-O4-C5 -41°; C2-O4-C5-O6 -9°; O4-C5-C7-C8 -173°; C5-C7-C8-O9 -108°; C7-C8-O10-C11 -162°	1.31

### CC(=O)OC(=O)CC(=O)S

conformer	shape	ΔE (kcal/mol)
1	C1-C2-O4-C5 -157°; C2-O4-C5-O6 -160°; O4-C5-C7-C8 47°; C5-C7-C8-O9 -3°; C7-C8-S10-H16 -180°	0.00
2	C1-C2-O4-C5 40°; C2-O4-C5-O6 20°; O4-C5-C7-C8 76°; C5-C7-C8-O9 9°; C7-C8-S10-H16 -178°	0.40
3	C1-C2-O4-C5 41°; C2-O4-C5-O6 19°; O4-C5-C7-C8 78°; C5-C7-C8-O9 4°; C7-C8-S10-H16 1°	1.33
4	C1-C2-O4-C5 -172°; C2-O4-C5-O6 -147°; O4-C5-C7-C8 152°; C5-C7-C8-O9 -81°; C7-C8-S10-H16 -178°	2.22